A relaxed molecule: calculated positions (Å); atoms in no particular order

{"atoms": ["C", "H", "H", "H", "H", "H", "C", "C", "C", "H", "C", "C", "O", "H", "H", "C", "O", "S", "H", "H", "C", "O"],
 "positions": [[2.349, -2.679, 0.486], [-1.768, -1.165, 1.216], [2.908, -2.138, 1.243], [1.021, 4.447, -1.224], [-3.846, -0.757, 0.054], [-0.77, 4.189, -0.846], [-0.6, 1.617, -0.223], [0.23, 3.78, -0.915], [0.728, -0.418, 0.211], [2.35, -3.748, 0.69], [-2.952, -0.22, -0.224], [-1.804, -0.427, 0.426], [1.838, 0.036, 0.065], [2.728, -2.473, -0.509], [-3.018, 0.466, -1.058], [-0.559, 0.302, 0.122], [-0.058, -2.867, -0.5], [0.646, -2.228, 0.573], [-1.581, 2.079, -0.196], [1.479, 2.1, -0.692], [0.478, 2.493, -0.625], [0.201, -2.391, 1.929]]}

Bonds of each atom but hydrogen, with their lengths:
C1: H3 1.085, H10 1.088, H14 1.084, S18 1.764
C7: C16 1.360, H19 1.085, C21 1.446
C8: H4 1.080, H6 1.083, C21 1.342
C9: O13 1.208, C16 1.477, S18 1.848
C11: H5 1.079, C12 1.335, H15 1.082
C12: H2 1.082, C11 1.335, C16 1.474
O13: C9 1.208
C16: C7 1.360, C9 1.477, C12 1.474
O17: S18 1.434
S18: C1 1.764, C9 1.848, O17 1.434, O22 1.436
C21: C7 1.446, C8 1.342, H20 1.077
O22: S18 1.436

Double bonds: C7=C16, C8=C21, C9=O13, C11=C12, O17=S18, S18=O22

SMILES: C=C/C=C(/C=C)C(=O)S(C)(=O)=O

Atoms in the order of the SMILES: C8, C21, C7, C16, C12, C11, C9, O13, S18, C1, O22, O17